# Calculated enthalpies of isomers of C4H6BrNO2 (isolated molecules, 298.15 K, machine-learned potential, ±0.18 kcal/mol)

isomer	ΔH relative to the lowest isomer listed (kcal/mol)
C/N=C(\Br)CC(=O)O	0.0
C/N=C(/Br)CC(=O)O	6.9